**Reaction enthalpies from bond strengths, computed (isolated molecules, 298.15 K, bond dissociation enthalpies in kcal/mol, from a machine-learned potential, ±0.5 kcal/mol)**

CC#Cc1ncccc1S + hydrogen ([H][H]) → hydrogen sulfide (S) + 2-propynylpyridine (CC#Cc1ccccn1); broken S-C in CC#Cc1ncccc1S 89.8, H-H in hydrogen ([H][H]) 104.1; formed S-H in hydrogen sulfide (S) 90.9, C-H in 2-propynylpyridine (CC#Cc1ccccn1) 113.6; ΔH 193.9 - 204.5 = -10.6 kcal/mol

CC(C)CNS(=O)(=O)CC(N)=O + chlorine (ClCl) → CC(CCl)CNS(=O)(=O)CC(N)=O + hydrogen chloride (Cl); broken C-H in CC(C)CNS(=O)(=O)CC(N)=O 100.9, Cl-Cl in chlorine (ClCl) 57.8; formed C-Cl in CC(CCl)CNS(=O)(=O)CC(N)=O 85.6, H-Cl in hydrogen chloride (Cl) 103.0; ΔH 158.7 - 188.6 = -29.9 kcal/mol